Calculated positions (bohr) and forces (hartree/bohr, ±0.00018), one bond to hydrogen stretched or pressed. Atoms in the order of the SMILES, hydrogens last

molecule	bond	relaxed length (bohr)	length (bohr)	force on H, away from its neighbour (hartree/bohr)	energy above the relaxed shape (hartree)
CNC(=O)CCCl	C1–H8	2.052	2.258	-0.0526	0.0060
COCc1ccc(P(C)C)o1	C1–H12	2.051	2.668	-0.0894	0.0373
CO[C@H]1C[C@H]1C(C)=O	C5–H15	2.042	1.880	0.0748	0.0055

# CNC(=O)CCCl

C1: at (0.105, -1.321, -4.516); force (-0.0353, -0.0101, -0.0295)
N2: at (-0.941, -0.971, -2.012); force (-0.0015, -0.0003, -0.0009)
C3: at (0.601, -0.791, 0.018); force (0.0007, -0.0002, -0.0004)
O4: at (2.882, -1.082, -0.124); force (-0.0002, 0.0000, -0.0002)
C5: at (-0.670, -0.253, 2.528); force (-0.0007, 0.0003, -0.0001)
C6: at (0.528, 2.019, 3.783); force (-0.0005, -0.0002, 0.0000)
Cl7: at (-0.215, 4.838, 2.070); force (0.0001, 0.0000, 0.0000)
H8: at (-1.573, -1.799, -5.949); force (0.0392, 0.0111, 0.0333)
H9: at (1.441, -2.879, -4.483); force (-0.0014, -0.0006, -0.0010)
H10: at (1.097, 0.364, -5.159); force (-0.0015, -0.0001, -0.0013)
H11: at (-2.744, -0.422, -1.827); force (0.0002, 0.0001, 0.0000)
H12: at (-2.701, 0.026, 2.330); force (0.0001, -0.0001, 0.0000)
H13: at (-0.358, -1.900, 3.729); force (0.0002, -0.0002, 0.0001)
H14: at (2.569, 1.841, 3.787); force (0.0003, 0.0001, 0.0000)
H15: at (-0.172, 2.289, 5.691); force (0.0000, 0.0001, 0.0001)

# COCc1ccc(P(C)C)o1

C1: at (-5.167, -3.348, 1.590); force (-0.0242, -0.0578, -0.0344)
O2: at (-2.748, -4.126, 2.406); force (-0.0065, -0.0036, -0.0048)
C3: at (-1.535, -2.280, 3.904); force (-0.0009, 0.0025, 0.0006)
C4: at (-0.953, 0.093, 2.514); force (0.0006, -0.0006, -0.0007)
C5: at (-1.761, 2.515, 2.774); force (-0.0004, 0.0008, 0.0004)
C6: at (-0.525, 3.936, 0.838); force (0.0000, 0.0003, -0.0003)
C7: at (0.943, 2.282, -0.479); force (-0.0001, 0.0001, 0.0002)
P8: at (2.970, 2.778, -3.177); force (0.0003, 0.0003, -0.0003)
C9: at (1.800, 0.243, -5.242); force (-0.0003, -0.0001, 0.0001)
C10: at (5.863, 1.237, -2.030); force (0.0000, 0.0002, 0.0004)
O11: at (0.694, -0.088, 0.549); force (-0.0002, -0.0003, 0.0005)
H12: at (-6.225, -5.396, 0.247); force (0.0349, 0.0690, 0.0449)
H13: at (-5.058, -1.698, 0.354); force (-0.0016, -0.0044, -0.0039)
H14: at (-6.379, -2.889, 3.204); force (-0.0019, -0.0050, -0.0024)
H15: at (-2.701, -1.785, 5.543); force (0.0001, -0.0001, 0.0002)
H16: at (0.199, -3.159, 4.571); force (0.0002, -0.0006, -0.0001)
H17: at (-3.075, 3.191, 4.172); force (0.0001, -0.0001, -0.0001)
H18: at (-0.693, 5.926, 0.448); force (0.0000, -0.0004, 0.0001)
H19: at (-0.072, 0.733, -5.941); force (0.0001, 0.0000, 0.0000)
H20: at (3.067, 0.073, -6.857); force (0.0000, 0.0000, 0.0000)
H21: at (1.706, -1.562, -4.258); force (0.0001, 0.0000, -0.0001)
H22: at (6.709, 2.374, -0.537); force (-0.0003, -0.0002, -0.0004)
H23: at (7.203, 1.122, -3.590); force (0.0001, 0.0000, 0.0001)
H24: at (5.489, -0.657, -1.317); force (0.0000, -0.0001, 0.0001)

# CO[C@H]1C[C@H]1C(C)=O

C1: at (3.480, -1.328, 1.955); force (-0.0001, -0.0007, -0.0004)
O2: at (0.839, -1.737, 2.144); force (-0.0003, -0.0001, -0.0002)
C3: at (-0.188, -2.464, -0.151); force (-0.0001, 0.0005, 0.0011)
C4: at (-2.871, -1.858, -0.602); force (0.0000, 0.0004, 0.0006)
C5: at (-0.864, -0.497, -2.144); force (-0.0095, 0.0217, 0.0681)
C6: at (-0.302, 2.237, -1.792); force (-0.0008, 0.0002, 0.0023)
C7: at (-1.206, 3.568, 0.557); force (0.0003, 0.0001, -0.0005)
O8: at (0.844, 3.366, -3.431); force (0.0002, -0.0003, -0.0006)
H9: at (4.141, -0.809, 3.825); force (0.0002, 0.0001, 0.0002)
H10: at (3.901, 0.188, 0.620); force (0.0001, 0.0002, 0.0000)
H11: at (4.445, -3.047, 1.338); force (-0.0001, 0.0004, 0.0001)
H12: at (0.563, -4.223, -0.891); force (0.0001, 0.0000, -0.0001)
H13: at (-4.051, -3.216, -1.559); force (0.0001, 0.0001, -0.0002)
H14: at (-3.787, -0.765, 0.857); force (0.0000, -0.0002, 0.0000)
H15: at (-0.611, -1.049, -3.923); force (0.0099, -0.0224, -0.0707)
H16: at (-3.257, 3.756, 0.482); force (-0.0002, 0.0000, 0.0000)
H17: at (-0.741, 2.487, 2.243); force (0.0000, 0.0000, 0.0001)
H18: at (-0.361, 5.435, 0.625); force (0.0000, 0.0002, 0.0002)